# Conformers, calculated (isolated molecules, atoms numbered as in the SMILES, hydrogens last, from a machine-learned potential, ±0.4 kJ/mol)

## N[C@@H]1C[C@@H](F)NC[C@H]1NO

conformer: shape, ΔE (kJ/mol)
1: H11-N1-C2-C3 -35°; C7-C8-N9-O10 -69°; C8-N9-O10-H22 127°; N1 on C2 equatorial; F5 on C4 axial; N9 on C8 equatorial, 0.00
2: H11-N1-C2-C3 -70°; C7-C8-N9-O10 51°; C8-N9-O10-H22 126°; N1 on C2 equatorial; F5 on C4 axial; N9 on C8 equatorial, 1.55
3: H11-N1-C2-C3 68°; C7-C8-N9-O10 -64°; C8-N9-O10-H22 -126°; N1 on C2 axial; F5 on C4 equatorial; N9 on C8 axial, 3.95
4: H11-N1-C2-C3 66°; C7-C8-N9-O10 -75°; C8-N9-O10-H22 129°; N1 on C2 axial; F5 on C4 equatorial; N9 on C8 axial, 8.61
5: H11-N1-C2-C3 -176°; C7-C8-N9-O10 -178°; C8-N9-O10-H22 125°; N1 on C2 axial; F5 on C4 equatorial; N9 on C8 axial, 9.85

## N[C@@H]1C[C@H](F)NC[C@@H]1NO

1: H11-N1-C2-C3 -48°; C7-C8-N9-O10 82°; C8-N9-O10-H22 -129°; N1 on C2 equatorial; F5 on C4 equatorial; N9 on C8 axial; hydrogen bond N9-H···N1 2.29 Å, 0.00
2: H11-N1-C2-C3 -52°; C7-C8-N9-O10 161°; C8-N9-O10-H22 77°; N1 on C2 equatorial; F5 on C4 equatorial; N9 on C8 axial; hydrogen bond O10-H···N1 2.07 Å, 7.15
3: H11-N1-C2-C3 61°; C7-C8-N9-O10 -172°; C8-N9-O10-H22 -128°; N1 on C2 axial; F5 on C4 axial; N9 on C8 equatorial, 9.56
4: H11-N1-C2-C3 -74°; C7-C8-N9-O10 -73°; C8-N9-O10-H22 137°; N1 on C2 equatorial; F5 on C4 equatorial; N9 on C8 axial, 10.67
5: H11-N1-C2-C3 -169°; C7-C8-N9-O10 60°; C8-N9-O10-H22 125°; N1 on C2 equatorial; F5 on C4 equatorial; N9 on C8 axial, 13.00

## N[C@@H]1C[C@@H](F)NCN1

1: H9-N1-C2-C3 -176°; N1 on C2 equatorial; F5 on C4 axial, 0.00
2: H9-N1-C2-C3 58°; N1 on C2 equatorial; F5 on C4 axial, 0.02
3: H9-N1-C2-C3 -172°; N1 on C2 equatorial; F5 on C4 axial, 8.99
4: H9-N1-C2-C3 -171°; N1 on C2 equatorial; F5 on C4 axial, 16.46
5: H9-N1-C2-C3 -180°; N1 on C2 axial; F5 on C4 equatorial, 19.82

## N[C@@H]1C[C@H](F)NCN1

1: H9-N1-C2-C3 -53°; N1 on C2 equatorial; F5 on C4 equatorial, 0.00
2: H9-N1-C2-C3 175°; N1 on C2 equatorial; F5 on C4 equatorial, 0.91
3: H9-N1-C2-C3 169°; N1 on C2 axial; F5 on C4 axial, 4.82
4: H9-N1-C2-C3 68°, 11.46
5: H9-N1-C2-C3 -60°, 16.22